Geometry and vibrations of C=C/C=C(\OC(C)=O)C(=O)c1ccccc1, C13H12O3, computed (gas phase, Å, at the energy minimum):

28
C=C/C=C(\OC(C)=O)C(=O)c1ccccc1
C 1.9532 -1.0339 3.3535
C 0.9190 -0.3611 2.8324
C 0.5086 -0.5142 1.4519
C -0.5254 0.1335 0.8938
O -1.3375 0.9313 1.6757
C -1.5260 2.1975 1.1934
C -2.6601 2.8679 1.8967
O -0.8501 2.6602 0.3188
C -1.0304 -0.0974 -0.4882
O -2.2034 0.1062 -0.7362
C -0.0960 -0.6075 -1.5285
C 1.2267 -0.1715 -1.6098
C 2.0438 -0.6264 -2.6390
C 1.5481 -1.5253 -3.5767
C 0.2259 -1.9565 -3.5003
C -0.5980 -1.4889 -2.4870
H 2.5251 -1.7317 2.7565
H 2.2464 -0.9005 4.3838
H 0.3553 0.3305 3.4435
H 1.0582 -1.2091 0.8316
H -2.5982 3.9393 1.7442
H -3.5869 2.4915 1.4659
H -2.6563 2.6233 2.9552
H 1.6016 0.5430 -0.8906
H 3.0631 -0.2751 -2.7110
H 2.1872 -1.8832 -4.3714
H -0.1610 -2.6484 -4.2347
H -1.6331 -1.7936 -2.4233

Vibrational wavenumbers, cm⁻¹: 34, 47, 58, 68, 79, 105, 125, 149, 159, 180, 241, 274, 321, 351, 379, 412, 426, 449, 484, 578, 588, 624, 652, 686, 694, 708, 732, 800, 817, 867, 910, 926, 942, 950, 958, 997, 999, 1012, 1017, 1026, 1036, 1052, 1069, 1101, 1145, 1175, 1197, 1218, 1245, 1289, 1316, 1328, 1353, 1373, 1409, 1458, 1481, 1481, 1487, 1528, 1627, 1645, 1649, 1696, 1716, 1822, 3066, 3145, 3150, 3183, 3183, 3187, 3192, 3196, 3199, 3206, 3211, 3248
Zero-point energy: 137.1 kcal/mol
Entropy at 298.15 K (vibrations below 60 cm^-1 counted as 60): 525.6 J/(mol K)
Rotational constants (GHz): 0.754, 0.364, 0.283